# Computed geometry and vibrations (isolated molecules, Å, at the energy minimum)

## COc1ccc([C@@H](O)CC(=O)CCO)cc1, C12H16O4

Frequencies (harmonic, cm-1): 22, 32, 43, 54, 86, 93, 126, 167, 188, 201, 259, 279, 296, 301, 322, 411, 416, 425, 469, 487, 514, 524, 552, 554, 570, 643, 673, 734, 753, 806, 830, 839, 849, 884, 895, 958, 976, 978, 1007, 1031, 1069, 1082, 1092, 1106, 1119, 1134, 1183, 1186, 1192, 1213, 1226, 1240, 1245, 1270, 1289, 1333, 1336, 1356, 1382, 1401, 1407, 1429, 1434, 1444, 1448, 1458, 1480, 1506, 1512, 1518, 1558, 1632, 1667, 1742, 3004, 3021, 3029, 3030, 3036, 3075, 3082, 3089, 3110, 3158, 3164, 3204, 3206, 3222, 3785, 3812
Zero-point energy: 167.2 kcal/mol
Entropy at 298.15 K (vibrations below 60 cm^-1 counted as 60): 536.8 J/(mol K)
Rotational constants (GHz): 1.754, 0.174, 0.169

32
C12H16O4
H -2.476 2.874 -1.528
C -1.906 0.876 -1.925
C 1.048 -0.539 0.103
C 1.696 -1.827 2.050
O -1.772 0.312 -2.998
H 3.480 1.041 1.890
H -2.638 1.817 -4.312
H -0.783 -1.401 -2.368
C -1.015 0.562 -0.749
C 0.920 -1.666 0.902
C 2.753 0.293 1.606
H 0.761 0.169 -1.882
O 3.417 -0.897 3.501
O -3.246 2.517 -4.056
H -4.399 1.089 -3.095
H 0.217 -2.436 0.618
C 1.979 0.436 0.469
H 2.107 1.316 -0.151
H -3.524 1.672 -0.803
H 4.013 -1.905 5.128
H 2.298 -2.140 4.730
C -3.914 2.049 -2.902
H -1.621 0.062 0.012
O -0.276 -1.588 -1.571
C 3.304 -2.044 4.319
H 1.577 -2.719 2.646
C 2.612 -0.843 2.405
C -2.975 1.920 -1.716
C 0.173 -0.331 -1.103
H -4.690 2.778 -2.677
H 3.556 -2.950 3.765
H -0.677 1.501 -0.305

## COC(=O)[C@@H](Cl)CCC1CCC1, C9H15ClO2

Frequencies (harmonic, cm-1): 30, 35, 50, 89, 114, 138, 157, 168, 210, 216, 238, 289, 341, 386, 442, 509, 627, 645, 719, 769, 789, 792, 845, 885, 910, 937, 953, 980, 998, 1012, 1040, 1071, 1123, 1138, 1156, 1186, 1201, 1208, 1218, 1228, 1248, 1259, 1263, 1269, 1285, 1288, 1320, 1332, 1377, 1403, 1414, 1480, 1483, 1484, 1490, 1497, 1499, 1507, 1518, 1802, 3014, 3035, 3051, 3054, 3055, 3063, 3067, 3067, 3106, 3112, 3115, 3124, 3132, 3151, 3185
Zero-point energy: 145.0 kcal/mol
Entropy at 298.15 K (vibrations below 60 cm^-1 counted as 60): 487.0 J/(mol K)
Rotational constants (GHz): 1.279, 0.377, 0.323

27
C9H15ClO2
H 2.591 3.453 -3.102
C 2.537 2.983 -2.128
H 1.251 -1.109 0.399
C 0.674 -1.153 -0.525
H 0.533 -2.204 -0.782
C -2.786 -0.452 1.242
C 1.480 -0.500 -1.625
H -0.411 -0.034 2.350
C 1.906 0.912 -1.270
O 2.105 1.305 -0.151
C -2.421 -0.835 2.693
H -1.252 -0.521 -1.266
H -0.531 0.581 -0.096
C -0.679 -0.476 -0.334
O 2.043 1.659 -2.369
Cl 2.998 -1.411 -1.923
H -0.358 -1.782 2.654
H 3.521 2.933 -1.668
H 0.951 -0.490 -2.573
H -2.733 0.628 1.098
H -3.722 -0.821 0.828
H -2.843 -1.802 2.961
H -2.644 -0.119 3.480
H 1.861 3.524 -1.472
C -1.471 -1.118 0.783
H -1.649 -2.173 0.560
C -0.953 -0.974 2.234